Effects of one substituent (calculated, gas phase, 298.15 K, machine-learned potential, ±2 kJ/mol):

**Bond dissociation enthalpy**

substituent: molecule; product; bond dissociation enthalpy (kJ/mol)
- dimethylamino: CN(C)CNS(=O)(=O)c1cccc(C=O)c1; CN(C)C[N]S(=O)(=O)c1cccc(C=O)c1 + [H]; 423
- methylthio: CSCNS(=O)(=O)c1cccc(C=O)c1; CSC[N]S(=O)(=O)c1cccc(C=O)c1 + [H]; 425
- cyano: N#CCNS(=O)(=O)c1cccc(C=O)c1; N#CC[N]S(=O)(=O)c1cccc(C=O)c1 + [H]; 432
- carbamoyl: NC(=O)CNS(=O)(=O)c1cccc(C=O)c1; NC(=O)C[N]S(=O)(=O)c1cccc(C=O)c1 + [H]; 433
- carboxy: O=Cc1cccc(S(=O)(=O)NCC(=O)O)c1; O=Cc1cccc(S(=O)(=O)[N]CC(=O)O)c1 + [H]; 436
- methoxycarbonyl: COC(=O)CNS(=O)(=O)c1cccc(C=O)c1; COC(=O)C[N]S(=O)(=O)c1cccc(C=O)c1 + [H]; 443
- acetoxy: CC(=O)OCNS(=O)(=O)c1cccc(C=O)c1; CC(=O)OC[N]S(=O)(=O)c1cccc(C=O)c1 + [H]; 447
- acetamido: CC(=O)NCNS(=O)(=O)c1cccc(C=O)c1; CC(=O)NC[N]S(=O)(=O)c1cccc(C=O)c1 + [H]; 452

- tert-butyl: CC(C)(C)c1cccc(NCCO)c1; CC(C)(C)c1[c]c(NCCO)ccc1 + [H]; 462
- dimethylamino: CN(C)c1cccc(NCCO)c1; CN(C)c1[c]c(NCCO)ccc1 + [H]; 463
- isopropyl: CC(C)c1cccc(NCCO)c1; CC(C)c1[c]c(NCCO)ccc1 + [H]; 466
- carbamoyl: NC(=O)c1cccc(NCCO)c1; NC(=O)c1[c]c(NCCO)ccc1 + [H]; 467
- methylthio: CSc1cccc(NCCO)c1; CSc1[c]c(NCCO)ccc1 + [H]; 469
- hydroxy: OCCNc1cccc(O)c1; OCCNc1[c]c(O)ccc1 + [H]; 475
- ethynyl: C#Cc1cccc(NCCO)c1; C#Cc1[c]c(NCCO)ccc1 + [H]; 476
- methylsulfonyl: CS(=O)(=O)c1cccc(NCCO)c1; CS(=O)(=O)c1[c]c(NCCO)ccc1 + [H]; 476

**Proton affinity**

substituent: molecule; product; proton affinity (kJ/mol)
- H: COC(=O)C(=O)C=O; COC(=O)C(=[OH+])C=O; 733
- fluoromethyl: COC(=O)C(=O)C(=O)CF; COC(=O)C(=[OH+])C(=O)CF; 751
- methoxy: COC(=O)C(=O)C(=O)OC; COC(=O)C(=[OH+])C(=O)OC; 765
- silyl: COC(=O)C(=O)C(=O)[SiH3]; COC(=O)C(=[OH+])C(=O)[SiH3]; 766
- acetyl: COC(=O)C(=O)C(=O)C(C)=O; COC(=O)C(=[OH+])C(=O)C(C)=O; 772
- isopropenyl: C=C(C)C(=O)C(=O)C(=O)OC; C=C(C)C(=O)C(=[OH+])C(=O)OC; 786